Enthalpies of homolysis, computed (gas phase, 298.15 K, some bonds left out, ±0.5 kcal/mol)

**O=C(O)CC(=O)OCF**

bond	radicals formed	enthalpy of homolysis (kcal/mol)
C-F	[CH2]OC(=O)CC(=O)O + [F]	115.2
O-H	[O]C(=O)CC(=O)OCF + [H]	111.1
C-O	O=[C]CC(=O)OCF + [OH]	109.3
C-H	O=C(O)CC(=O)O[CH]F + [H]	102.0
C-O	[O]C(=O)CC(=O)O + [CH2]F	95.3
C-O	O=[C]CC(=O)O + [O]CF	94.7
C-H	O=C(O)[CH]C(=O)OCF + [H]	93.8
C-C	[CH2]C(=O)O + O=[C]OCF	86.9
C-C	O=[C]O + [CH2]C(=O)OCF	85.9

**O=C(COC(F)(F)F)c1nnccc1F**

bond	radicals formed	enthalpy of homolysis (kcal/mol)
C-F	O=C(CO[C](F)F)c1nnccc1F + [F]	127.6
C-F	O=C(COC(F)(F)F)c1[c]ccnn1 + [F]	122.2
C-H	O=C(COC(F)(F)F)c1nnc[c]c1F + [H]	114.9
C-H	O=C(COC(F)(F)F)c1nn[c]cc1F + [H]	110.4
C-O	[O]CC(=O)c1nnccc1F + F[C](F)F	103.8
C-C	O=[C]COC(F)(F)F + Fc1[c]nncc1	92.3
C-H	O=C([CH]OC(F)(F)F)c1nnccc1F + [H]	89.2
C-O	[CH2]C(=O)c1nnccc1F + [O]C(F)(F)F	87.9
C-C	O=[C]c1nnccc1F + [CH2]OC(F)(F)F	83.9

**NC(=O)CS(N)(=O)=O**

bond	radicals formed	enthalpy of homolysis (kcal/mol)
N-H	[NH]C(=O)CS(N)(=O)=O + [H]	114.7
N-H	[NH]S(=O)(=O)CC(N)=O + [H]	108.1
C-N	[NH2] + NS(=O)(=O)C[C]=O	101.8
C-H	NC(=O)[CH]S(N)(=O)=O + [H]	99.0
C-C	N[C]=O + [CH2]S(N)(=O)=O	89.1
N-S	NC(=O)C[S](=O)=O + [NH2]	79.0
C-S	[CH2]C(N)=O + N[S](=O)=O	70.9

**COC(=O)CCC(C)Cc1ccccc1**

bond	radicals formed	enthalpy of homolysis (kcal/mol)
C-H	COC(=O)CCC(C)Cc1cc[c]cc1 + [H]	112.9
C-H	COC(=O)CCC(C)Cc1[c]cccc1 + [H]	112.5
C-H	COC(=O)CCC(C)Cc1c[c]ccc1 + [H]	112.4
C-C	[CH2]C(C)CCC(=O)OC + [c]1ccccc1	103.4
C-H	[CH2]C(CCC(=O)OC)Cc1ccccc1 + [H]	101.5
C-O	C[O] + CC(CC[C]=O)Cc1ccccc1	100.5
C-H	[CH2]OC(=O)CCC(C)Cc1ccccc1 + [H]	99.4
C-H	COC(=O)C[CH]C(C)Cc1ccccc1 + [H]	99.1
C-H	COC(=O)CC[C](C)Cc1ccccc1 + [H]	96.9
C-C	CO[C]=O + [CH2]CC(C)Cc1ccccc1	93.8
C-H	COC(=O)[CH]CC(C)Cc1ccccc1 + [H]	93.3
C-C	COC(=O)CC[CH]Cc1ccccc1 + [CH3]	89.0
C-C	[CH2]CC(=O)OC + C[CH]Cc1ccccc1	88.6
C-H	COC(=O)CCC(C)[CH]c1ccccc1 + [H]	88.0
C-O	[CH3] + CC(CCC([O])=O)Cc1ccccc1	87.6
C-C	[CH2]C(=O)OC + [CH2]C(C)Cc1ccccc1	86.1
C-C	C[CH]CCC(=O)OC + [CH2]c1ccccc1	76.5

**CN(C)c1cc(Cl)ccn1**

bond	radicals formed	enthalpy of homolysis (kcal/mol)
C-H	CN(C)c1cc(Cl)[c]cn1 + [H]	116.4
C-H	CN(C)c1[c]c(Cl)ccn1 + [H]	112.9
C-H	CN(C)c1cc(Cl)c[c]n1 + [H]	106.8
C-N	C[N]C + Clc1c[c]ncc1	97.0
C-Cl	CN(C)c1c[c]ccn1 + [Cl]	96.5
C-H	[CH2]N(C)c1cc(Cl)ccn1 + [H]	90.8
C-N	[CH3] + C[N]c1cc(Cl)ccn1	75.1

**C=CCN=CCF**

bond	radicals formed	enthalpy of homolysis (kcal/mol)
C-H	[CH]=CCN=CCF + [H]	111.2
C-H	C=[C]CN=CCF + [H]	109.0
C-F	[CH2]C=NCC=C + [F]	99.3
C-H	C=CCN=[C]CF + [H]	97.6
C-C	[CH]=NCC=C + [CH2]F	90.0
C-C	[CH]=C + [CH2]N=CCF	88.1
C-H	C=CCN=C[CH]F + [H]	87.4
C-H	C=C[CH]N=CCF + [H]	77.2
C-N	[CH2]C=C + [N]=CCF	61.3

**CC(=O)NC1CCCC(F)O1**

bond	radicals formed	enthalpy of homolysis (kcal/mol)
C-F	CC(=O)NC1CCC[CH]O1 + [F]	118.5
N-H	CC(=O)[N]C1CCCC(F)O1 + [H]	109.6
C-H	CC(=O)NC1[CH]CCC(F)O1 + [H]	101.0
C-H	CC(=O)NC1C[CH]CC(F)O1 + [H]	99.6
C-H	CC(=O)NC1CCC[C](F)O1 + [H]	99.4
C-H	[CH2]C(=O)NC1CCCC(F)O1 + [H]	98.8
C-N	CC([NH])=O + FC1CCC[CH]O1	97.1
C-H	CC(=O)N[C]1CCCC(F)O1 + [H]	95.0
C-N	C[C]=O + [NH]C1CCCC(F)O1	95.0
C-C	[CH3] + O=[C]NC1CCCC(F)O1	88.6

**CC(=O)c1cccc(C(=O)CC2CC2)c1**

bond	radicals formed	enthalpy of homolysis (kcal/mol)
C-H	CC(=O)c1c[c]cc(C(=O)CC2CC2)c1 + [H]	112.9
C-H	CC(=O)c1[c]ccc(C(=O)CC2CC2)c1 + [H]	112.0
C-H	CC(=O)c1cc[c]c(C(=O)CC2CC2)c1 + [H]	111.8
C-H	CC(=O)c1[c]c(C(=O)CC2CC2)ccc1 + [H]	111.1
C-H	CC(=O)c1cccc(C(=O)CC2[CH]C2)c1 + [H]	108.7
C-H	CC(=O)c1cccc(C(=O)C[C]2CC2)c1 + [H]	106.3
C-C	C[C]=O + O=C(CC1CC1)c1c[c]ccc1	97.9
C-C	CC(=O)c1c[c]ccc1 + O=[C]CC1CC1	97.9
C-H	[CH2]C(=O)c1cccc(C(=O)CC2CC2)c1 + [H]	96.5
C-C	[CH2]C(=O)c1cccc(C(C)=O)c1 + [CH]1CC1	92.8
C-H	CC(=O)c1cccc(C(=O)[CH]C2CC2)c1 + [H]	88.2
C-C	[CH3] + O=[C]c1cccc(C(=O)CC2CC2)c1	85.4
C-C	CC(=O)c1cccc([C]=O)c1 + [CH2]C1CC1	81.5